# Bond strengths (calculated, gas phase, 298.15 K, from a machine-learned potential, ±1.9 kJ/mol)

## COc1cnc(F)cn1

bond	radicals formed	bond dissociation enthalpy (kJ/mol)
C-O	methyl radical ([CH3]) + [O]c1cnc(F)cn1	299.5
C-H	[CH2]Oc1cnc(F)cn1 + hydrogen atom ([H])	413.1
C-O	methoxy radical (C[O]) + Fc1cn[c]cn1	437.3
C-H	COc1cnc(F)[c]n1 + hydrogen atom ([H])	456.9
C-H	COc1[c]nc(F)cn1 + hydrogen atom ([H])	456.9
C-F	COc1cn[c]cn1 + fluorine atom ([F])	524.7

## COC1=NCCO1

bond	radicals formed	bond dissociation enthalpy (kJ/mol)
C-O	methyl radical ([CH3]) + [O]C1=NCCO1	287.1
C-H	COC1=N[CH]CO1 + hydrogen atom ([H])	376.1
C-H	COC1=NC[CH]O1 + hydrogen atom ([H])	401.0
C-H	[CH2]OC1=NCCO1 + hydrogen atom ([H])	418.3
C-O	methoxy radical (C[O]) + [C]1=NCCO1	467.5

## O=C(S)CO

bond	radicals formed	bond dissociation enthalpy (kJ/mol)
C-S	O=[C]CO + sulfanyl radical ([SH])	316.0
C-C	O=[C]S + [CH2]O	327.6
C-H	O=C(S)[CH]O + hydrogen atom ([H])	343.4
S-H	O=C([S])CO + hydrogen atom ([H])	373.6
C-O	[CH2]C(=O)S + hydroxyl radical ([OH])	374.1
O-H	[O]CC(=O)S + hydrogen atom ([H])	447.3

## O=C(O)CC(=O)NCF

bond	radicals formed	bond dissociation enthalpy (kJ/mol)
C-C	[CH2]C(=O)O + O=[C]NCF	354.0
C-C	O=[C]O + [CH2]C(=O)NCF	372.8
C-H	O=C(O)[CH]C(=O)NCF + hydrogen atom ([H])	389.2
C-H	O=C(O)CC(=O)N[CH]F + hydrogen atom ([H])	412.9
C-N	O=[C]CC(=O)O + [NH]CF	412.9
C-N	[NH]C(=O)CC(=O)O + [CH2]F	431.4
C-F	[CH2]NC(=O)CC(=O)O + fluorine atom ([F])	459.1
N-H	O=C(O)CC(=O)[N]CF + hydrogen atom ([H])	462.6
C-O	O=[C]CC(=O)NCF + hydroxyl radical ([OH])	462.7
O-H	[O]C(=O)CC(=O)NCF + hydrogen atom ([H])	468.8

## NCNC(=O)OCS

bond	radicals formed	bond dissociation enthalpy (kJ/mol)
C-S	[CH2]OC(=O)NCN + sulfanyl radical ([SH])	312.7
C-N	amino radical ([NH2]) + [CH2]NC(=O)OCS	349.9
C-O	NCNC([O])=O + [CH2]S	351.6
S-H	NCNC(=O)OC[S] + hydrogen atom ([H])	368.0
C-H	N[CH]NC(=O)OCS + hydrogen atom ([H])	387.9
C-N	[CH2]N + [NH]C(=O)OCS	391.9
C-H	NCNC(=O)O[CH]S + hydrogen atom ([H])	406.7
C-O	NCN[C]=O + [O]CS	415.5
N-H	[NH]CNC(=O)OCS + hydrogen atom ([H])	428.2
C-N	[NH]CN + O=[C]OCS	432.4
N-H	NC[N]C(=O)OCS + hydrogen atom ([H])	457.2

## C=C(C)C=CC#N

bond	radicals formed	bond dissociation enthalpy (kJ/mol)
C-C	C=[C]C=CC#N + methyl radical ([CH3])	376.9
C-H	[CH2]C(=C)C=CC#N + hydrogen atom ([H])	382.1
C-H	C=C(C)[C]=CC#N + hydrogen atom ([H])	443.2
C-H	C=C(C)C=[C]C#N + hydrogen atom ([H])	447.1
C-H	[CH]=C(C)C=CC#N + hydrogen atom ([H])	472.7
C-C	C=[C]C + [CH]=CC#N	490.6
C-C	[CH]=CC(=C)C + [C]#N	557.3